Proton affinities, calculated (isolated molecules, 298.15 K, machine-learned potential, ±2 kJ/mol)

C1CCC2CCC2SC1

| ion formed | atom | proton affinity (kJ/mol) |
| --- | --- | --- |
| C1CCC2CCC2[SH+]C1 | S | 869 |

CC(CCN)N=[N+]=[N-]

| ion formed | atom | proton affinity (kJ/mol) |
| --- | --- | --- |
| CC(CC[NH3+])N=[N+]=[N-] | N | 948 |